Computed electron affinities of radicals (gas phase, 298.15 K, ±0.02 eV)

radical,anion,electron affinity (eV)
[CH2]C(=O)Cc1cc[nH]c1,[CH2-]C(=O)Cc1cc[nH]c1,1.770
[CH2]C(=O)NCC(O)CN=[N+]=[N-],[CH2-]C(=O)NCC(O)CN=[N+]=[N-],2.267
COC(=O)C(O)C(=O)O[CH]C(=O)O,COC(=O)C(O)C(=O)O[CH-]C(=O)O,2.329
O=C1OC(C(F)(F)F)C[C]1CO,O=C1OC(C(F)(F)F)C[C-]1CO,2.396
CC(=O)CC1=C[N]C=C1,CC(=O)Cc1cc[n-]c1,2.498
[O]CC1CC(C(F)(F)F)OC1=O,O=C1OC(C(F)(F)F)CC1C[O-],2.800
COC(=O)[C](O)C(=O)OCC(=O)O,COC(=O)[C-](O)C(=O)OCC(=O)O,2.863
CC(=O)NCC([O])CN=[N+]=[N-],CC(=O)NCC([O-])CN=[N+]=[N-],3.036
COC(=O)C([O])C(=O)OCC(=O)O,COC(=O)C([O-])C(=O)OCC(=O)O,3.342
CC(=O)[N]CC(O)CN=[N+]=[N-],CC(=O)[N-]CC(O)CN=[N+]=[N-],3.351
COC(=O)C(O)C(=O)OCC([O])=O,COC(=O)C(O)C(=O)OCC(=O)[O-],4.217